# Reaction thermochemistry, calculated (gas phase, 298.15 K, ±3 kJ/mol)

| reaction | type | heat of reaction (kJ/mol) |
| --- | --- | --- |
| O=C1CCCC1c1ccco1 + ClCl = O=C1CCCC1(Cl)c1ccco1 + Cl | chlorination of a saturated carbon | -119.7 |
| O=C1CCCC1c1ccco1 + NO = ON=C1CCCC1c1ccco1 + O | oxime formation | -45.8 |
| NCc1cc(Cl)c(C2CC2)o1 + ClCl = NCc1cc(Cl)c(C2(Cl)CC2)o1 + Cl | chlorination of a saturated carbon | -117.4 |
| NCc1cc(Cl)c(C2CC2)o1 + ClCl = NCc1oc(C2CC2)c(Cl)c1Cl + Cl | chlorination of the aromatic ring | -113.2 |
| C#CC1CCC(C(=O)O)C1 + ClCl = C#CC1CCC(Cl)(C(=O)O)C1 + Cl | chlorination of a saturated carbon | -115.7 |
| C#CC1CCC(C(=O)O)C1 + C = C#CC1CCC(C)C1 + O=CO | exchange of groups with methane | 40.9 |
| CC#CCSSCBr + [H][H] = CC#CCS + SCBr | cleavage of the disulfide with hydrogen | -13.2 |
| CC#CCSSCBr + ClCl = ClCC#CCSSCBr + Cl | chlorination of a saturated carbon | -102.0 |